A distorted molecule: computed positions (Å) and forces (kcal/mol/Å, ±0.2); atoms in the order of the SMILES, hydrogens last

# C#C/C(CCC)=N/O

Energy above the relaxed shape: 13.8 kcal/mol

{"atoms": ["C", "C", "C", "C", "C", "C", "N", "O", "H", "H", "H", "H", "H", "H", "H", "H", "H"],
 "positions": [[-2.06, -2.244, 0.821], [-1.614, -1.41, 0.197], [-1.026, -0.221, -0.458], [-0.477, 0.897, 0.402], [0.806, 0.449, 1.067], [1.92, 0.187, 0.03], [-1.056, -0.238, -1.726], [-0.524, 0.935, -2.237], [-2.474, -3.123, 1.367], [-1.195, 1.117, 1.23], [-0.339, 1.767, -0.152], [0.658, -0.489, 1.64], [1.197, 1.227, 1.745], [1.668, -0.58, -0.648], [2.867, -0.098, 0.516], [2.138, 1.114, -0.552], [-0.58, 0.758, -3.211]],
 "forces": [[-97.0, -192.9, 132.2], [97.7, 185.2, -121.5], [-18.9, -18.1, 34.9], [-25.4, -37.3, 43.3], [34.9, -9.5, -2.5], [17.8, 35.6, 18.0], [-1.9, -4.6, -12.1], [2.3, -0.9, -45.2], [15.0, 35.1, -19.8], [5.2, -4.6, -18.1], [5.8, 30.6, -23.0], [-2.6, 14.2, -3.2], [-10.7, -7.6, -2.1], [-9.2, -20.5, -19.4], [-9.6, 1.5, -1.4], [-5.9, -15.2, 8.1], [2.7, 9.1, 31.6]]}

Bond to hydrogen, length, relaxed length, force on H away from its neighbour:
C1–H9 1.115 1.061 -43.0
C4–H10 1.118 1.091 -17.7
C4–H11 1.041 1.087 38.6
C5–H12 1.109 1.091 -13.3
C5–H13 1.104 1.090 -10.4
C6–H14 1.054 1.090 29.6
C6–H15 1.102 1.090 -9.3
C6–H16 1.116 1.090 -18.0
O8–H17 0.992 0.960 -32.8